# Tautomers (computed, isolated molecules, 298.15 K, ±1.9 kJ/mol)

| tautomer A | tautomer B | ΔH (A to B) (kJ/mol) | ΔG (A to B) (kJ/mol) | B at equilibrium (%) |
| --- | --- | --- | --- | --- |
| CC(C)C=CC(C=O)C=O | CC(C)C=CC(C=O)=CO | -33 | -27 | >99 |